Proton affinities, computed (isolated molecules, 298.15 K, from a machine-learned potential, ±0.5 kcal/mol)

C#CC1CCCC(S)C1

ion formed: atom, proton affinity (kcal/mol)
C#CC1CCCC([SH2+])C1: S, 194.6

NC(=O)C1=CCCC1

NC(=[OH+])C1=CCCC1: O, 215.6

CCCCCCCCN

CCCCCCCC[NH3+]: N, 221.5

C#CCC=NCC1CC1

C#CCC=[NH+]CC1CC1: N, 228.6

COCNC(=O)CCl

COCNC(=[OH+])CCl: O, 209.2

CC(=O)C(C)CCS

CC(=[OH+])C(C)CCS: O, 206.8
CC(=O)C(C)CC[SH2+]: S, 198.9

C#CCC(O)C=CC=O

C#CCC(O)C=CC=[OH+]: O, 199.7

O=[N+]([O-])c1ncc[nH]1

O=[N+]([O-])c1[nH]cc[nH+]1: N, 207.9

SC1CCCC(Cl)N1

SC1CCCC(Cl)[NH2+]1: N, 212.5

C=CC=CC(=O)C#N

C=CC=CC(=[OH+])C#N: O, 190.5
C=CC=CC(=O)C#[NH+]: N, 182.5

CSCCC(CN)CS

CSCCC(C[NH3+])CS: N, 231.9
C[SH+]CCC(CN)CS: S, 209.5